Computed bond strengths (gas phase, 298.15 K, machine-learned potential, ±2 kJ/mol)

**CCC(Cl)CN**

bond	radicals formed	bond dissociation enthalpy (kJ/mol)
C-C	CC[CH]Cl + [CH2]N	344
C-N	[CH2]C(Cl)CC + [NH2]	361
C-Cl	CC[CH]CN + [Cl]	364
C-C	[CH2]C + NC[CH]Cl	371
C-C	[CH3] + [CH2]C(Cl)CN	375
C-H	CCC(Cl)[CH]N + [H]	377
C-H	CC[C](Cl)CN + [H]	407
C-H	C[CH]C(Cl)CN + [H]	409
N-H	CCC(Cl)C[NH] + [H]	420
C-H	[CH2]CC(Cl)CN + [H]	426

**CCCC(C)CN**

bond	radicals formed	bond dissociation enthalpy (kJ/mol)
C-C	C[CH]CCC + [CH2]N	335
C-N	[CH2]C(C)CCC + [NH2]	357
C-C	[CH2]CC + C[CH]CN	366
C-C	[CH2]C + [CH2]C(C)CN	368
C-C	CCC[CH]CN + [CH3]	369
C-C	[CH3] + [CH2]CC(C)CN	372
C-H	CCCC(C)[CH]N + [H]	386
C-H	CCC[C](C)CN + [H]	405
C-H	C[CH]CC(C)CN + [H]	411
C-H	CC[CH]C(C)CN + [H]	412
N-H	CCCC(C)C[NH] + [H]	414
C-H	[CH2]C(CN)CCC + [H]	423
C-H	[CH2]CCC(C)CN + [H]	424

**CCCC(CN)C1CO1**

bond	radicals formed	bond dissociation enthalpy (kJ/mol)
C-C	CCC[CH]C1CO1 + [CH2]N	332
C-C	[CH2]CC + NC[CH]C1CO1	358
C-N	[CH2]C(CCC)C1CO1 + [NH2]	359
C-C	[CH2]C + [CH2]C(CN)C1CO1	370
C-C	[CH3] + [CH2]CC(CN)C1CO1	373
C-H	CCCC([CH]N)C1CO1 + [H]	378
C-C	CCC[CH]CN + [CH]1CO1	399
C-H	CCC[C](CN)C1CO1 + [H]	401
C-H	C[CH]CC(CN)C1CO1 + [H]	412
C-H	CC[CH]C(CN)C1CO1 + [H]	414
N-H	CCCC(C[NH])C1CO1 + [H]	416
C-H	[CH2]CCC(CN)C1CO1 + [H]	424
C-H	CCCC(CN)[C]1CO1 + [H]	429
C-H	CCCC(CN)C1[CH]O1 + [H]	434

**CCCC(CN)SC**

bond	radicals formed	bond dissociation enthalpy (kJ/mol)
C-S	CCC[CH]CN + C[S]	306
C-S	CCCC([S])CN + [CH3]	307
C-C	CCC[CH]SC + [CH2]N	316
C-C	[CH2]CC + CS[CH]CN	344
C-N	[CH2]C(CCC)SC + [NH2]	358
C-C	[CH2]C + [CH2]C(CN)SC	367
C-C	[CH3] + [CH2]CC(CN)SC	374
C-H	CCCC([CH]N)SC + [H]	377
C-H	CCC[C](CN)SC + [H]	390
C-H	[CH2]SC(CN)CCC + [H]	390
C-H	CC[CH]C(CN)SC + [H]	407
C-H	C[CH]CC(CN)SC + [H]	413
N-H	CCCC(C[NH])SC + [H]	420
C-H	[CH2]CCC(CN)SC + [H]	425

**CCCC(CN)c1ccc(C(F)(F)F)cc1**

bond	radicals formed	bond dissociation enthalpy (kJ/mol)
C-C	CCC[CH]c1ccc(C(F)(F)F)cc1 + [CH2]N	295
C-C	[CH2]CC + NC[CH]c1ccc(C(F)(F)F)cc1	327
C-N	[CH2]C(CCC)c1ccc(C(F)(F)F)cc1 + [NH2]	362
C-H	CCC[C](CN)c1ccc(C(F)(F)F)cc1 + [H]	371
C-C	[CH2]C + [CH2]C(CN)c1ccc(C(F)(F)F)cc1	372
C-C	[CH3] + [CH2]CC(CN)c1ccc(C(F)(F)F)cc1	375
C-H	CCCC([CH]N)c1ccc(C(F)(F)F)cc1 + [H]	383
C-H	CC[CH]C(CN)c1ccc(C(F)(F)F)cc1 + [H]	414
C-H	C[CH]CC(CN)c1ccc(C(F)(F)F)cc1 + [H]	414
N-H	CCCC(C[NH])c1ccc(C(F)(F)F)cc1 + [H]	422
C-H	[CH2]CCC(CN)c1ccc(C(F)(F)F)cc1 + [H]	424
C-C	CCC[CH]CN + FC(F)(F)c1cc[c]cc1	433
C-C	CCCC(CN)c1cc[c]cc1 + F[C](F)F	465
C-H	CCCC(CN)c1[c]cc(C(F)(F)F)cc1 + [H]	475
C-H	CCCC(CN)c1c[c]c(C(F)(F)F)cc1 + [H]	477
C-F	CCCC(CN)c1ccc([C](F)F)cc1 + [F]	500

**CN(C)C(CN)CC(C)(C)C**

bond	radicals formed	bond dissociation enthalpy (kJ/mol)
C-C	CN(C)[CH]CC(C)(C)C + [CH2]N	303
C-N	C[N]C + CC(C)(C)C[CH]CN	321
C-N	[CH3] + C[N]C(CN)CC(C)(C)C	322
C-C	CN(C)[CH]CN + [CH2]C(C)(C)C	332
C-C	[CH2]C(CN)N(C)C + C[C](C)C	353
C-C	C[C](C)CC(CN)N(C)C + [CH3]	357
C-N	[CH2]C(CC(C)(C)C)N(C)C + [NH2]	362
C-H	CN(C)C([CH]N)CC(C)(C)C + [H]	376
C-H	[CH2]N(C)C(CN)CC(C)(C)C + [H]	385
C-H	CN(C)[C](CN)CC(C)(C)C + [H]	385
C-H	CN(C)C([CH]C(C)(C)C)CN + [H]	409
N-H	CN(C)C(C[NH])CC(C)(C)C + [H]	417
C-H	[CH2]C(C)(C)CC(CN)N(C)C + [H]	429

**CN(C)C(CN)CCN**

bond	radicals formed	bond dissociation enthalpy (kJ/mol)
C-C	CN(C)[CH]CCN + [CH2]N	307
C-N	[CH3] + C[N]C(CN)CCN	320
C-N	C[N]C + NC[CH]CCN	325
C-C	CN(C)[CH]CN + [CH2]CN	338
C-C	[CH2]C(CN)N(C)C + [CH2]N	341
C-N	[CH2]CC(CN)N(C)C + [NH2]	355
C-N	[CH2]C(CCN)N(C)C + [NH2]	358
C-H	[CH2]N(C)C(CN)CCN + [H]	377
C-H	CN(C)C([CH]N)CCN + [H]	378
C-H	CN(C)C(CN)C[CH]N + [H]	382
C-H	CN(C)[C](CN)CCN + [H]	387
C-H	CN(C)C([CH]CN)CN + [H]	415
N-H	CN(C)C(CN)CC[NH] + [H]	415
N-H	CN(C)C(C[NH])CCN + [H]	420

**CN(C)C(CN)Cc1ccc(Cl)cc1**

bond	radicals formed	bond dissociation enthalpy (kJ/mol)
C-C	CN(C)[CH]CN + [CH2]c1ccc(Cl)cc1	290
C-C	CN(C)[CH]Cc1ccc(Cl)cc1 + [CH2]N	312
C-N	[CH3] + C[N]C(CN)Cc1ccc(Cl)cc1	319
C-N	C[N]C + NC[CH]Cc1ccc(Cl)cc1	328
C-N	[CH2]C(Cc1ccc(Cl)cc1)N(C)C + [NH2]	362
C-H	CN(C)C([CH]c1ccc(Cl)cc1)CN + [H]	368
C-H	CN(C)C([CH]N)Cc1ccc(Cl)cc1 + [H]	377
C-H	[CH2]N(C)C(CN)Cc1ccc(Cl)cc1 + [H]	382
C-H	CN(C)[C](CN)Cc1ccc(Cl)cc1 + [H]	390
C-Cl	CN(C)C(CN)Cc1cc[c]cc1 + [Cl]	407
N-H	CN(C)C(C[NH])Cc1ccc(Cl)cc1 + [H]	419
C-C	[CH2]C(CN)N(C)C + Clc1cc[c]cc1	435
C-H	CN(C)C(CN)Cc1[c]cc(Cl)cc1 + [H]	471
C-H	CN(C)C(CN)Cc1c[c]c(Cl)cc1 + [H]	478